Computed vibrations of C1CC[C@@H]2CCN[C@@H]3NCC[C@@]23CC1, C12H22N2 (gas phase, harmonic)

Harmonic vibrations (cm^-1): 94, 130, 140, 167, 195, 256, 260, 277, 328, 356, 369, 390, 427, 438, 492, 523, 560, 588, 634, 687, 722, 765, 795, 814, 836, 856, 863, 906, 910, 933, 937, 955, 965, 991, 993, 1020, 1047, 1060, 1072, 1085, 1112, 1123, 1147, 1150, 1156, 1194, 1200, 1221, 1222, 1233, 1254, 1266, 1280, 1286, 1288, 1312, 1326, 1335, 1352, 1362, 1370, 1376, 1381, 1386, 1390, 1397, 1405, 1412, 1429, 1459, 1471, 1482, 1487, 1490, 1495, 1504, 1508, 1514, 1516, 1525, 2882, 2943, 2980, 3012, 3021, 3026, 3028, 3041, 3043, 3050, 3051, 3055, 3055, 3070, 3074, 3083, 3091, 3094, 3117, 3122, 3511, 3518
Zero-point energy: 882 kJ/mol
Entropy at 298.15 K (vibrations below 60 cm^-1 counted as 60): 438.2 J/(mol K)
Rotational constants (GHz): 0.973, 0.707, 0.514